Geometry of CNc1nnnn1Cn1ncnn1, C4H7N9, computed (isolated molecules, Å, at the energy minimum):

Rotational constants (GHz): 1.439, 0.616, 0.478

20
CNc1nnnn1Cn1ncnn1 C4H7N9
C 1.5680 0.9653 -2.4151
N 0.5169 0.4156 -1.5677
C -0.0447 1.2663 -0.6683
N 0.1579 2.5618 -0.5557
N -0.6798 2.9761 0.4414
N -1.3539 2.0090 0.9335
N -0.9771 0.8947 0.2376
C -1.5896 -0.3757 0.4500
N -0.7106 -1.2935 1.1500
N -0.7797 -1.5520 2.4445
C 0.2611 -2.3580 2.5986
N 0.9361 -2.5695 1.4483
N 0.3033 -1.8814 0.5347
H 2.4356 1.2892 -1.8399
H 1.1763 1.8222 -2.9546
H 1.8640 0.2005 -3.1262
H 0.6928 -0.5112 -1.2047
H -1.8354 -0.8288 -0.5078
H -2.4734 -0.2334 1.0615
H 0.5322 -2.7974 3.5399